**Conformers of NCCONc1nc(/C(F)=C/C(F)(F)F)nnc1Cl (calculated, gas phase, atoms numbered as in the SMILES, hydrogens last, machine-learned potential, ±0.1 kcal/mol)**

| conformer | shape | relative energy (kcal/mol) |
| --- | --- | --- |
| 1 | H20-N1-C2-C3 -60°; N1-C2-C3-O4 -61°; C2-C3-O4-N5 -71°; C3-O4-N5-C6 118°; O4-N5-C6-N7 -21° | 0.00 |
| 2 | H20-N1-C2-C3 -75°; N1-C2-C3-O4 -64°; C2-C3-O4-N5 79°; C3-O4-N5-C6 153°; O4-N5-C6-N7 -16°; hydrogen bond N5-H···N1 2.09 Å | 0.40 |
| 3 | H20-N1-C2-C3 70°; N1-C2-C3-O4 -61°; C2-C3-O4-N5 -69°; C3-O4-N5-C6 124°; O4-N5-C6-N7 -20° | 0.62 |
| 4 | H20-N1-C2-C3 -53°; N1-C2-C3-O4 66°; C2-C3-O4-N5 -167°; C3-O4-N5-C6 98°; O4-N5-C6-N7 -21° | 0.84 |
| 5 | H20-N1-C2-C3 67°; N1-C2-C3-O4 -66°; C2-C3-O4-N5 177°; C3-O4-N5-C6 97°; O4-N5-C6-N7 -22° | 1.07 |